# Geometry (computed, isolated molecules, Å, at the energy minimum)

21
C8H11BrSi
Br -1.5405 -1.7287 -2.7755
C 0.1295 1.1890 -0.8362
C 0.9691 0.6491 1.3462
H 1.4261 -1.0087 -1.5794
H -2.4648 -2.5823 -0.6344
H -0.8549 3.0831 -1.0214
H -1.9990 -0.8781 -0.4862
Si -0.0162 -2.3610 -0.1253
H -0.0175 0.9279 -1.8765
C -0.3449 2.4038 -0.3526
H 0.3679 -3.6678 -0.6943
H -0.5288 3.6913 1.3578
H 1.4798 -0.0342 2.0134
C 1.2594 -1.0403 -0.5020
C -0.1623 2.7464 0.9824
H -0.1690 -2.4862 1.3416
C 0.7949 0.2961 0.0061
H 0.6489 2.1215 2.8697
C 0.4990 1.8642 1.8304
C -1.6793 -1.8583 -0.8309
H 2.2028 -1.3269 -0.0331
SMILES: BrC[SiH2]Cc1ccccc1

20
C7H11BrS
C 2.8051 -1.8045 0.8498
H 2.6516 -2.1731 -0.1637
H 2.3583 1.1193 0.5424
C -1.8262 0.4059 -1.5062
C 0.7607 0.5467 -0.6360
H 0.7207 -1.3862 1.2145
C 1.6136 0.3483 0.3744
H 1.8263 -0.5366 2.2862
H -1.5815 1.8474 0.1257
H 0.8104 1.4409 -1.2454
H -3.8501 1.6170 1.0242
C -3.5351 1.0573 0.1562
H -2.5980 -0.2571 -1.8865
S -0.4120 -0.6470 -1.1645
H 3.7686 -1.2962 0.8774
H 2.8543 -2.6606 1.5211
Br -1.4818 1.6629 -2.9926
H -4.2570 0.3932 -0.3002
C -2.3021 1.1811 -0.3314
C 1.6741 -0.8587 1.2544
SMILES: C=C[C@@H](Br)S/C=C\CC